# Heats of reaction (computed, isolated molecules, 298.15 K, ±0.5 to 1.1 kcal/mol)

| reaction | heat of reaction (kcal/mol) | Gibbs energy of reaction (kcal/mol) |
| --- | --- | --- |
| O=C(NC(CO)C(=O)O)c1ccccc1 + O[N+](=O)[O-] (nitric acid) = O=C(NC(CO)C(=O)O)c1ccc([N+](=O)[O-])cc1 + O (water) | -28.3 | -26.9 |
| N#CC1COC1=O + ClCl (chlorine) = N#CC1(Cl)COC1=O + Cl (hydrogen chloride) | -21.2 | -20.8 |
| CC(CCF)S(C)(=O)=O + C (methane) = CCC(C)S(C)(=O)=O + CF (fluoromethane) | 5.8 | 4.5 |
| CCc1cc2ccccc2[nH]1 + O[N+](=O)[O-] (nitric acid) = CCc1cc2ccc([N+](=O)[O-])cc2[nH]1 + O (water) | -32.9 | -31.3 |
| COC(O)CS + C (methane) = COC(C)O + CS (methanethiol) | 5.2 | 2.7 |
| COc1ccc(-c2cccc3ccccc23)cc1 (1-(4-methoxyphenyl)naphthalene) + O[N+](=O)[O-] (nitric acid) = COc1ccc(-c2cccc3cc([N+](=O)[O-])ccc23)cc1 + O (water) | -31.0 | -29.4 |